Computed geometry and vibrations of CC(C)(C)[C@@H]1CCN[C@H]2C[C@@H]3OCC[C@@H]3[C@@H]2[C@H]1Br, C15H26BrNO (isolated molecules, Å, at the energy minimum):

Frequencies (harmonic, cm-1): 30, 62, 75, 82, 118, 128, 145, 194, 207, 218, 249, 258, 270, 277, 300, 316, 329, 349, 363, 381, 391, 416, 450, 488, 510, 533, 565, 598, 642, 651, 702, 752, 774, 790, 811, 834, 847, 895, 909, 930, 943, 943, 951, 960, 964, 983, 997, 1018, 1037, 1040, 1044, 1068, 1080, 1100, 1111, 1121, 1140, 1148, 1168, 1188, 1195, 1215, 1217, 1224, 1240, 1252, 1260, 1264, 1278, 1286, 1300, 1306, 1318, 1324, 1333, 1349, 1357, 1361, 1368, 1373, 1385, 1394, 1401, 1405, 1407, 1415, 1429, 1436, 1481, 1482, 1487, 1488, 1492, 1496, 1505, 1507, 1516, 1524, 1524, 1525, 2965, 2994, 3003, 3024, 3028, 3030, 3035, 3039, 3041, 3047, 3050, 3051, 3067, 3088, 3094, 3098, 3099, 3105, 3106, 3109, 3111, 3116, 3121, 3138, 3157, 3516
Zero-point energy: 1041.9 kJ/mol
Entropy at 298.15 K (vibrations below 60 cm^-1 counted as 60): 557.9 J/(mol K)
Rotational constants (GHz): 0.407, 0.284, 0.226

44
CC(C)(C)[C@@H]1CCN[C@H]2C[C@@H]3OCC[C@@H]3[C@@H]2[C@H]1Br C15H26BrNO
H -0.51 0.94 -3.00
C 1.51 1.68 2.57
H -1.99 0.23 -3.66
H -0.43 -0.55 -3.94
H 1.70 4.24 1.82
H 2.44 1.88 3.11
C -1.02 -0.01 -3.21
C -0.48 -2.44 0.86
C 0.18 -1.19 -1.37
H -1.31 -2.74 -3.03
C 0.87 0.37 2.98
H -3.08 0.17 -1.54
C 0.89 0.07 -0.83
H 1.64 -0.32 3.35
H 2.77 1.77 0.77
C 0.78 3.66 1.70
H 2.16 -0.51 0.79
H -0.25 -1.86 2.79
H -0.69 0.21 1.49
H -2.86 -1.90 -2.89
N 0.20 -1.68 1.90
O 0.61 2.77 2.79
C 0.28 -0.24 1.71
C 1.31 0.16 0.64
C -1.94 -2.14 -2.36
H -1.51 -2.12 0.71
H -1.72 0.88 -0.69
H -2.21 -2.75 -1.50
H 0.75 -1.49 -2.26
H 0.30 0.95 -1.08
C -1.23 -0.85 -1.95
H 1.34 -2.58 -0.22
H 1.28 3.21 -0.39
H -0.15 2.40 0.27
H -0.07 4.34 1.69
H 0.13 0.52 3.77
H -0.52 -3.48 1.20
C 1.73 1.59 1.04
C 0.86 2.74 0.50
C -2.15 -0.07 -1.01
Br 2.53 0.40 -1.90
C 0.29 -2.42 -0.45
H -2.43 -0.62 -0.12
H -0.02 -3.28 -1.04